# Enthalpies of isomers, calculated (isolated molecules, 298.15 K)

## C5H8NP (±1.4 kJ/mol)

| isomer | enthalpy above the lowest of these (kJ/mol) |
| --- | --- |
| CP(C)/C=C/C#N | 0.0 |
| C=C(C)C[P@H]C#N | 15.7 |
| C=CC[P@H]CC#N | 23.6 |
| C=CCC[P@H]C#N | 27.4 |
| C=C[P@H]CCC#N | 34.2 |
| N#C[P@H]CC1CC1 | 53.0 |

## C10H9N5O (±1.1 kJ/mol)

| isomer | enthalpy above the lowest of these (kJ/mol) |
| --- | --- |
| CC(=O)c1cnccc1/N=C/c1nnc[nH]1 | 0.0 |
| CC(=O)c1cnccc1/N=C\c1nnc[nH]1 | 12.8 |

## C15H26N4S (±4 kJ/mol)

| isomer | enthalpy above the lowest of these (kJ/mol) |
| --- | --- |
| CC[C@H]1CC[C@@H](NC[C@H]2NCCC[C@H]2C)c2snnc21 | 0.0 |
| C1CCC[C@H](NC[C@@H]2CCCCc3n[nH]nc32)SCC1 | 11.5 |
| c1nn[nH]c1NC[C@H]1CCCCS[C@H]2CCCCC[C@@H]12 | 70.3 |

## C5H8BrF3OS (±0.9 kJ/mol)

| isomer | enthalpy above the lowest of these (kJ/mol) |
| --- | --- |
| C[S@](=O)CC[C@H](Br)C(F)(F)F | 0.0 |
| C[S@](=O)CC[C@@H](Br)C(F)(F)F | 2.0 |